# Computed deprotonation enthalpies of COC1CCCC1(N)N (gas phase, 298.15 K, ±2 kJ/mol)

ion formed,atom,deprotonation enthalpy (kJ/mol)
COC1CCCC1([NH-])N,N,1616.7